Conformers, computed (isolated molecules, atoms numbered as in the SMILES, hydrogens last, ±0.4 kJ/mol):

C[N@]1[C@H]2CCCC[C@@]21S(N)(=O)=O:

{"conformer": "1", "shape": "C7-C8-S9-N10 -108°; C8-S9-N10-H25 146°; N2 on C3 equatorial; S9 on C8 axial; N2 on C8 equatorial", "delta_e_kj_per_mol": 0.0}
{"conformer": "2", "shape": "C7-C8-S9-N10 169°; C8-S9-N10-H25 44°; N2 on C3 equatorial; S9 on C8 axial; N2 on C8 equatorial", "delta_e_kj_per_mol": 1.3}
{"conformer": "3", "shape": "C7-C8-S9-N10 -103°; C8-S9-N10-H25 -95°", "delta_e_kj_per_mol": 3.6}
{"conformer": "4", "shape": "C7-C8-S9-N10 165°; C8-S9-N10-H25 -81°", "delta_e_kj_per_mol": 8.3}

C[C@](Cl)(Oc1ccc(CCOC=O)c(N)c1NN)S(C)(=O)=O:

{"conformer": "1", "shape": "C1-C2-O4-C5 30°; C2-O4-C5-C6 82°; C7-C8-C9-C10 -105°; C8-C9-C10-O11 -172°; C9-C10-O11-C12 77°; hydrogen bond N15-H···O13 2.25 Å; hydrogen bond N17-H···O22 2.20 Å", "delta_e_kj_per_mol": 0.0}
{"conformer": "2", "shape": "C1-C2-O4-C5 166°; C2-O4-C5-C6 -78°; C7-C8-C9-C10 -104°; C8-C9-C10-O11 -170°; C9-C10-O11-C12 77°; hydrogen bond N15-H···O13 2.17 Å; hydrogen bond N18-H···O22 2.06 Å", "delta_e_kj_per_mol": 13.9}
{"conformer": "3", "shape": "C1-C2-O4-C5 -3°; C2-O4-C5-C6 -88°; C7-C8-C9-C10 -99°; C8-C9-C10-O11 -177°; C9-C10-O11-C12 -178°", "delta_e_kj_per_mol": 23.3}
{"conformer": "4", "shape": "C1-C2-O4-C5 -175°; C2-O4-C5-C6 -29°; C7-C8-C9-C10 -103°; C8-C9-C10-O11 -174°; C9-C10-O11-C12 -81°", "delta_e_kj_per_mol": 27.0}
{"conformer": "5", "shape": "C1-C2-O4-C5 1°; C2-O4-C5-C6 69°; C7-C8-C9-C10 100°; C8-C9-C10-O11 177°; C9-C10-O11-C12 178°; hydrogen bond N18-H···O22 2.09 Å", "delta_e_kj_per_mol": 27.8}

C=CCNC(=S)NCOC:

{"conformer": "1", "shape": "C1-C2-C3-N4 -120°; C2-C3-N4-C5 -166°; C3-N4-C5-S6 3°; N4-C5-N7-C8 -17°; C5-N7-C8-O9 71°; hydrogen bond N4-H···O9 2.12 Å", "delta_e_kj_per_mol": 0.0}
{"conformer": "2", "shape": "C1-C2-C3-N4 -122°; C2-C3-N4-C5 -104°; C3-N4-C5-S6 -3°; N4-C5-N7-C8 -22°; C5-N7-C8-O9 72°; hydrogen bond N4-H···O9 2.10 Å", "delta_e_kj_per_mol": 1.4}
{"conformer": "3", "shape": "C1-C2-C3-N4 114°; C2-C3-N4-C5 -90°; C3-N4-C5-S6 -4°; N4-C5-N7-C8 -23°; C5-N7-C8-O9 73°; hydrogen bond N4-H···O9 2.10 Å", "delta_e_kj_per_mol": 4.0}
{"conformer": "4", "shape": "C1-C2-C3-N4 -120°; C2-C3-N4-C5 -167°; C3-N4-C5-S6 3°; N4-C5-N7-C8 -16°; C5-N7-C8-O9 74°; hydrogen bond N4-H···O9 2.13 Å", "delta_e_kj_per_mol": 7.9}
{"conformer": "5", "shape": "C1-C2-C3-N4 7°; C2-C3-N4-C5 -96°; C3-N4-C5-S6 -5°; N4-C5-N7-C8 15°; C5-N7-C8-O9 -73°; hydrogen bond N4-H···O9 2.12 Å", "delta_e_kj_per_mol": 8.2}

OCc1cnoc1:

{"conformer": "1", "shape": "H8-O1-C2-C3 -57°; O1-C2-C3-C4 -57°", "delta_e_kj_per_mol": 0.0}
{"conformer": "2", "shape": "H8-O1-C2-C3 180°; O1-C2-C3-C4 0°", "delta_e_kj_per_mol": 7.3}

12
OCc1cnoc1 conformer 1, 0.0 kJ/mol
O -0.5940 -0.3743 2.0964
C 0.2692 0.4048 1.2822
C 0.1491 0.0661 -0.1644
C 0.3230 -1.2006 -0.7928
N 0.1356 -1.1454 -2.0834
O -0.1729 0.1856 -2.3593
C -0.1623 0.8719 -1.2080
H -1.4924 -0.2449 1.7850
H 0.0903 1.4737 1.4233
H 1.2726 0.1882 1.6426
H 0.5698 -2.1466 -0.3400
H -0.3880 1.9215 -1.2815

12
OCc1cnoc1 conformer 2, 7.3 kJ/mol
O -1.3339 -0.9409 -1.2595
C -0.2327 -1.1933 -0.4013
C 0.1865 0.1182 0.1749
C -0.3878 1.3927 -0.0818
N 0.2096 2.3484 0.5800
O 1.2159 1.7249 1.3078
C 1.1791 0.4080 1.0494
H -1.6146 -1.7729 -1.6417
H 0.5945 -1.6420 -0.9568
H -0.5165 -1.8819 0.3984
H -1.2157 1.6273 -0.7273
H 1.9156 -0.1886 1.5578

ClCCOc1ccccc1:

{"conformer": "1", "shape": "Cl1-C2-C3-O4 180°; C2-C3-O4-C5 -179°; C3-O4-C5-C6 -1°", "delta_e_kj_per_mol": 0.0}
{"conformer": "2", "shape": "Cl1-C2-C3-O4 -69°; C2-C3-O4-C5 177°; C3-O4-C5-C6 3°", "delta_e_kj_per_mol": 2.5}
{"conformer": "3", "shape": "Cl1-C2-C3-O4 -180°; C2-C3-O4-C5 -80°; C3-O4-C5-C6 -1°", "delta_e_kj_per_mol": 2.9}
{"conformer": "4", "shape": "Cl1-C2-C3-O4 -66°; C2-C3-O4-C5 -76°; C3-O4-C5-C6 176°", "delta_e_kj_per_mol": 7.2}

19
ClCCOc1ccccc1 conformer 1, 0.0 kJ/mol
Cl -2.9737 -2.5585 -2.4855
C -2.2766 -0.9494 -2.1825
C -1.2715 -1.0485 -1.0606
O -0.7649 0.2596 -0.8813
C 0.1845 0.4332 0.0828
C 0.6639 -0.5861 0.8988
C 1.6371 -0.2926 1.8542
C 2.1283 0.9953 1.9983
C 1.6392 2.0076 1.1736
C 0.6736 1.7325 0.2206
H -3.0893 -0.2800 -1.9203
H -1.8054 -0.6128 -3.1000
H -0.4716 -1.7419 -1.3299
H -1.7561 -1.4072 -0.1496
H 0.2974 -1.5965 0.8060
H 2.0068 -1.0874 2.4863
H 2.8809 1.2126 2.7417
H 2.0137 3.0162 1.2743
H 0.2836 2.5041 -0.4270

19
ClCCOc1ccccc1 conformer 2, 2.5 kJ/mol
Cl -1.1296 0.2708 -3.9031
C -1.1876 -1.1765 -2.8670
C -1.1317 -0.8143 -1.4079
O 0.1626 -0.3263 -1.1338
C 0.4075 0.1155 0.1319
C -0.5111 0.0524 1.1749
C -0.1469 0.5300 2.4340
C 1.1121 1.0645 2.6561
C 2.0235 1.1218 1.6023
C 1.6778 0.6512 0.3474
H -0.3429 -1.8020 -3.1389
H -2.1165 -1.6930 -3.0897
H -1.3336 -1.7126 -0.8143
H -1.8865 -0.0595 -1.1752
H -1.4975 -0.3586 1.0273
H -0.8627 0.4781 3.2421
H 1.3837 1.4318 3.6346
H 3.0086 1.5374 1.7599
H 2.3708 0.6892 -0.4806

19
ClCCOc1ccccc1 conformer 3, 2.9 kJ/mol
Cl -1.2200 -4.0532 0.1592
C -1.0150 -2.3881 0.7586
C 0.4587 -2.0326 0.7384
O 0.6582 -0.7164 1.2188
C 0.4282 0.3269 0.3663
C 0.0352 0.1975 -0.9626
C -0.1524 1.3448 -1.7335
C 0.0435 2.6069 -1.1948
C 0.4343 2.7239 0.1380
C 0.6247 1.5943 0.9161
H -1.4052 -2.3493 1.7705
H -1.5995 -1.7349 0.1189
H 0.8773 -2.1609 -0.2604
H 1.0019 -2.6820 1.4202
H -0.1269 -0.7703 -1.4121
H -0.4585 1.2376 -2.7646
H -0.1058 3.4886 -1.8002
H 0.5913 3.7006 0.5732
H 0.9304 1.6666 1.9499

19
ClCCOc1ccccc1 conformer 4, 7.2 kJ/mol
Cl -0.5587 -3.6843 -0.7176
C -0.9736 -2.0961 -1.4086
C 0.2701 -1.3181 -1.7787
O 1.0447 -0.9519 -0.6567
C 0.6111 0.0826 0.1205
C 1.3818 0.3320 1.2572
C 1.0497 1.3750 2.1050
C -0.0560 2.1809 1.8374
C -0.8202 1.9254 0.7102
C -0.4971 0.8792 -0.1547
H -1.5671 -1.5741 -0.6646
H -1.5774 -2.2769 -2.2940
H -0.0121 -0.4368 -2.3612
H 0.9226 -1.9376 -2.3888
H 2.2355 -0.3015 1.4490
H 1.6566 1.5608 2.9797
H -0.3147 2.9930 2.5007
H -1.6819 2.5390 0.4887
H -1.1135 0.7092 -1.0237

CC(C)(C)c1ncnn1C(=O)O:

{"conformer": "1", "shape": "C1-C2-C5-N6 -119°; N8-N9-C10-O11 -180°; N9-C10-O12-H23 0°; hydrogen bond O12-H···N8 1.89 Å", "delta_e_kj_per_mol": 0.0}
{"conformer": "2", "shape": "C1-C2-C5-N6 -118°; N8-N9-C10-O11 180°; N9-C10-O12-H23 180°", "delta_e_kj_per_mol": 19.1}